Relaxed molecules, calculated positions (Å). Atoms in the order of the SMILES, hydrogens last

C1: at (-2.691, -0.535, 0.044)
S2: at (-2.040, -1.015, -1.566)
C3: at (-1.718, -2.761, -1.237)
C4: at (-0.623, -2.954, -0.213)
O5: at (-0.817, -3.442, 0.873)
N6: at (0.655, -2.592, -0.680)
C7: at (1.172, -1.498, -0.337)
O8: at (0.594, -0.644, 0.539)
C9: at (1.013, 0.676, 0.487)
C10: at (1.242, 1.320, 1.695)
C11: at (1.618, 2.656, 1.682)
C12: at (1.766, 3.335, 0.475)
C13: at (1.527, 2.674, -0.724)
C14: at (1.139, 1.337, -0.727)
H15: at (-1.945, -0.674, 0.823)
H16: at (-3.588, -1.104, 0.276)
H17: at (-2.944, 0.521, -0.026)
H18: at (-2.620, -3.252, -0.880)
H19: at (-1.410, -3.191, -2.189)
H20: at (2.143, -1.188, -0.710)
H21: at (1.128, 0.769, 2.617)
H22: at (1.802, 3.167, 2.616)
H23: at (2.062, 4.373, 0.471)
H24: at (1.630, 3.199, -1.662)
H25: at (0.909, 0.823, -1.648)

Bonds of each atom but hydrogen, with their lengths:
C1: S2 1.802, H15 1.088, H16 1.087, H17 1.088
S2: C1 1.802, C3 1.806
C3: S2 1.806, C4 1.512, H18 1.087, H19 1.089
C4: C3 1.512, O5 1.206, N6 1.408
O5: C4 1.206
N6: C4 1.408, C7 1.258
C7: N6 1.258, O8 1.353, H20 1.085
O8: C7 1.353, C9 1.386
C9: O8 1.386, C10 1.388, C14 1.388
C10: C9 1.388, C11 1.388, H21 1.080
C11: C10 1.388, C12 1.393, H22 1.080
C12: C11 1.393, C13 1.390, H23 1.079
C13: C12 1.390, C14 1.392, H24 1.080
C14: C9 1.388, C13 1.392, H25 1.080

Double bonds: C4=O5, N6=C7
Aromatic bonds: C9:C10, C9:C14, C10:C11, C11:C12, C12:C13, C13:C14

SMILES: CSCC(=O)/N=C\Oc1ccccc1


C1: at (-4.363, -1.398, -0.008)
C2: at (-4.017, -0.298, 0.345)
C3: at (-3.547, 1.017, 0.768)
C4: at (-2.052, 1.187, 0.532)
O5: at (-1.727, 2.489, 0.979)
C6: at (-1.259, 0.142, 1.281)
C7: at (0.036, -0.141, 1.084)
C8: at (0.880, 0.555, 0.092)
O9: at (0.645, 1.698, -0.275)
C10: at (2.063, -0.169, -0.466)
C11: at (2.204, -1.550, -0.382)
C12: at (3.323, -2.142, -0.961)
N13: at (4.283, -1.458, -1.583)
C14: at (4.136, -0.130, -1.656)
C15: at (3.052, 0.554, -1.127)
H16: at (-4.687, -2.359, -0.321)
H17: at (-4.072, 1.800, 0.222)
H18: at (-3.752, 1.166, 1.829)
H19: at (-1.846, 1.090, -0.538)
H20: at (-0.822, 2.638, 0.676)
H21: at (-1.792, -0.420, 2.040)
H22: at (0.504, -0.921, 1.670)
H23: at (1.459, -2.168, 0.099)
H24: at (3.453, -3.215, -0.920)
H25: at (4.926, 0.406, -2.164)
H26: at (2.967, 1.626, -1.218)

Bonds of each atom but hydrogen, with their lengths:
C1: C2 1.206, H16 1.061
C2: C1 1.206, C3 1.459
C3: C2 1.459, C4 1.523, H17 1.089, H18 1.091
C4: C3 1.523, O5 1.414, C6 1.511, H19 1.094
O5: C4 1.414, H20 0.966
C6: C4 1.511, C7 1.340, H21 1.084
C7: C6 1.340, C8 1.477, H22 1.082
C8: C7 1.477, O9 1.223, C10 1.495
O9: C8 1.223
C10: C8 1.495, C11 1.391, C15 1.392
C11: C10 1.391, C12 1.392, H23 1.081
C12: C11 1.392, N13 1.333, H24 1.082
N13: C12 1.333, C14 1.338
C14: N13 1.338, C15 1.387, H25 1.081
C15: C10 1.392, C14 1.387, H26 1.079

Double bonds: C6=C7, C8=O9
Triple bond: C1#C2
Aromatic bonds: C10:C11, C10:C15, C11:C12, C12:N13, N13:C14, C14:C15

SMILES: C#CC[C@@H](O)/C=C\C(=O)c1ccncc1


N1: at (4.040, 3.236, 1.535)
C2: at (3.560, 2.225, 1.244)
C3: at (2.929, 0.970, 0.839)
C4: at (2.209, 1.116, -0.497)
C5: at (1.020, 2.070, -0.539)
C6: at (0.176, 1.529, -1.700)
C7: at (0.241, 0.007, -1.555)
C8: at (-0.783, -0.610, -0.619)
C9: at (-0.830, -2.003, -0.497)
C10: at (-1.735, -2.621, 0.349)
C11: at (-2.630, -1.863, 1.110)
N12: at (-3.503, -2.482, 2.006)
C13: at (-2.584, -0.476, 0.999)
C14: at (-1.672, 0.138, 0.148)
C15: at (1.635, -0.221, -0.961)
O16: at (2.201, -1.281, -0.858)
H17: at (3.686, 0.190, 0.768)
H18: at (2.221, 0.672, 1.613)
H19: at (2.935, 1.410, -1.262)
H20: at (1.317, 3.108, -0.674)
H21: at (0.465, 2.002, 0.399)
H22: at (-0.841, 1.914, -1.710)
H23: at (0.640, 1.817, -2.645)
H24: at (0.189, -0.509, -2.514)
H25: at (-0.139, -2.607, -1.069)
H26: at (-1.751, -3.701, 0.424)
H27: at (-4.328, -1.947, 2.218)
H28: at (-3.734, -3.432, 1.770)
H29: at (-3.262, 0.131, 1.586)
H30: at (-1.674, 1.217, 0.090)

Bonds of each atom but hydrogen, with their lengths:
N1: C2 1.156
C2: N1 1.156, C3 1.462
C3: C2 1.462, C4 1.525, H17 1.089, H18 1.090
C4: C3 1.525, C5 1.525, C15 1.527, H19 1.095
C5: C4 1.525, C6 1.534, H20 1.088, H21 1.092
C6: C5 1.534, C7 1.530, H22 1.087, H23 1.091
C7: C6 1.530, C8 1.518, C15 1.532, H24 1.090
C8: C7 1.518, C9 1.399, C14 1.392
C9: C8 1.399, C10 1.384, H25 1.081
C10: C9 1.384, C11 1.398, H26 1.083
C11: C10 1.398, N12 1.396, C13 1.392
N12: C11 1.396, H27 1.006, H28 1.006
C13: C11 1.392, C14 1.390, H29 1.083
C14: C8 1.392, C13 1.390, H30 1.081
C15: C4 1.527, C7 1.532, O16 1.206
O16: C15 1.206

Double bond: C15=O16
Triple bond: N1#C2
Aromatic bonds: C8:C9, C8:C14, C9:C10, C10:C11, C11:C13, C13:C14

SMILES: N#CC[C@@H]1CC[C@H](c2ccc(N)cc2)C1=O


C1: at (-0.339, -1.136, -0.753)
C2: at (-0.076, 0.063, 0.104)
C3: at (1.037, 0.803, 0.025)
C4: at (2.078, 0.501, -0.904)
N5: at (2.927, 0.262, -1.656)
C6: at (-1.185, 0.363, 1.067)
Cl7: at (-0.915, 1.764, 2.123)
H8: at (0.484, -1.328, -1.435)
H9: at (-1.250, -0.993, -1.335)
H10: at (-0.489, -2.020, -0.130)
H11: at (1.184, 1.660, 0.664)
H12: at (-2.104, 0.554, 0.517)
H13: at (-1.351, -0.496, 1.714)

Bonds of each atom but hydrogen, with their lengths:
C1: C2 1.497, H8 1.086, H9 1.090, H10 1.092
C2: C1 1.497, C3 1.339, C6 1.499
C3: C2 1.339, C4 1.428, H11 1.079
C4: C3 1.428, N5 1.159
N5: C4 1.159
C6: C2 1.499, Cl7 1.775, H12 1.088, H13 1.088
Cl7: C6 1.775

Double bond: C2=C3
Triple bond: C4#N5

SMILES: C/C(=C\C#N)CCl


C1: at (0.383, 2.878, 0.867)
C2: at (0.434, 1.672, 0.801)
C3: at (0.478, 0.250, 0.679)
C4: at (0.709, -0.491, 1.782)
S5: at (0.805, -2.227, 1.870)
C6: at (0.295, -0.356, -0.671)
C7: at (-1.005, -1.051, -1.007)
C8: at (-0.658, 0.261, -1.647)
H9: at (0.346, 3.936, 0.937)
H10: at (0.864, -0.010, 2.737)
H11: at (0.460, -2.468, 0.601)
H12: at (1.192, -0.799, -1.089)
H13: at (-0.961, -1.944, -1.615)
H14: at (-1.769, -1.050, -0.244)
H15: at (-1.193, 1.138, -1.314)
H16: at (-0.379, 0.261, -2.689)

Bonds of each atom but hydrogen, with their lengths:
C1: C2 1.209, H9 1.061
C2: C1 1.209, C3 1.428
C3: C2 1.428, C4 1.349, C6 1.491
C4: C3 1.349, S5 1.741, H10 1.080
S5: C4 1.741, H11 1.337
C6: C3 1.491, C7 1.512, C8 1.497, H12 1.084
C7: C6 1.512, C8 1.500, H13 1.081, H14 1.080
C8: C6 1.497, C7 1.500, H15 1.080, H16 1.079

Double bond: C3=C4
Triple bond: C1#C2

SMILES: C#C/C(=C/S)C1CC1


F1: at (-2.207, -1.672, 1.667)
C2: at (-2.005, -1.419, 0.351)
F3: at (-2.253, -2.572, -0.319)
C4: at (-0.574, -1.027, 0.141)
N5: at (-0.321, 0.082, -0.411)
C6: at (1.074, 0.413, -0.601)
C7: at (1.360, 1.779, -0.022)
F8: at (0.644, 2.735, -0.607)
F9: at (2.653, 2.078, -0.188)
F10: at (1.102, 1.819, 1.288)
H11: at (-2.698, -0.651, 0.018)
H12: at (0.181, -1.738, 0.485)
H13: at (1.281, 0.472, -1.668)
H14: at (1.764, -0.297, -0.135)

Bonds of each atom but hydrogen, with their lengths:
F1: C2 1.355
C2: F1 1.355, F3 1.356, C4 1.499, H11 1.087
F3: C2 1.356
C4: C2 1.499, N5 1.264, H12 1.093
N5: C4 1.264, C6 1.446
C6: N5 1.446, C7 1.511, H13 1.088, H14 1.094
C7: C6 1.511, F8 1.330, F9 1.337, F10 1.336
F8: C7 1.330
F9: C7 1.337
F10: C7 1.336

Double bond: C4=N5

SMILES: FC(F)/C=N/CC(F)(F)F